Computed isomers of C7H11F2NS (gas phase, 298.15 K, ±2 kJ/mol)

{"isomer": "FC(F)[C@@]12CCC[C@@H]1SCN2", "delta_h_relative_to_the_lowest_isomer_listed_kj_per_mol": 0.0}
{"isomer": "FC(F)[C@@H]1CS[C@@H]2CCN[C@@H]21", "delta_h_relative_to_the_lowest_isomer_listed_kj_per_mol": 3.5}
{"isomer": "C=C[C@@H](N/C=C\\SC)C(F)F", "delta_h_relative_to_the_lowest_isomer_listed_kj_per_mol": 137.1}
{"isomer": "C=C[C@@H](S/C=C\\CN)C(F)F", "delta_h_relative_to_the_lowest_isomer_listed_kj_per_mol": 147.5}